## Deprotonation enthalpies of CC(=O)OCCCC(F)(F)F, calculated (gas phase, 298.15 K, machine-learned potential, ±0.02 eV)

ion formed,atom,deprotonation enthalpy (eV)
[CH2-]C(=O)OCCCC(F)(F)F,C,15.796